Molecules relaxed and distorted, computed positions (Å). Atoms in the order of the SMILES, hydrogens last

C=CO[C@@H](F)/C=C/F

Relaxed:
atom  x (Å)   y (Å)   z (Å)
C1    -1.695  -1.697  0.790
C2    -1.553  -0.439  1.194
O3    -0.812  0.547   0.599
C4    0.056   0.152   -0.406
F5    -0.675  -0.164  -1.539
C6    0.967   1.279   -0.715
C7    2.277   1.091   -0.715
F8    3.130   2.077   -1.004
H9    -1.262  -2.080  -0.120
H10   -2.297  -2.360  1.390
H11   -2.034  -0.051  2.079
H12   0.588   -0.756  -0.114
H13   0.531   2.240   -0.950
H14   2.777   0.160   -0.489

6.320 eV higher:
atom  x (Å)   y (Å)   z (Å)
C1    -1.642  -1.781  0.870
C2    -1.624  -0.429  1.288
O3    -0.719  0.487   0.538
C4    0.305   0.226   -0.471
F5    -0.490  -0.049  -1.465
C6    1.205   1.089   -0.754
C7    2.315   1.026   -0.677
F8    3.058   1.931   -0.937
H9    -1.145  -2.172  -0.119
H10   -2.193  -2.490  1.440
H11   -2.115  0.049   2.102
H12   0.633   -0.708  -0.172
H13   0.492   2.272   -1.006
H14   2.896   0.107   -0.515

CC#CC(=O)C(=O)CC

1.217 eV higher:
atom  x (Å)   y (Å)   z (Å)
C1    -0.663  -0.420  -4.027
C2    -0.828  -0.477  -2.626
C3    -0.808  -0.588  -1.377
C4    -0.854  -0.666  0.058
O5    -1.636  -1.209  0.644
C6    0.258   0.159   0.788
O7    1.076   0.789   0.249
C8    0.199   0.055   2.273
C9    1.289   0.846   2.954
H10   -0.486  -1.472  -4.453
H11   0.077   0.315   -4.328
H12   -1.649  0.021   -4.453
H13   -0.735  0.356   2.534
H14   0.232   -0.912  2.564
H15   1.353   1.881   2.762
H16   2.300   0.429   2.636
H17   1.182   0.771   4.040

Relaxed:
atom  x (Å)   y (Å)   z (Å)
C1    -0.711  -0.382  -4.062
C2    -0.754  -0.474  -2.612
C3    -0.799  -0.554  -1.407
C4    -0.848  -0.632  0.031
O5    -1.685  -1.262  0.643
C6    0.242   0.147   0.790
O7    1.069   0.771   0.170
C8    0.182   0.063   2.288
C9    1.293   0.849   2.957
H10   -0.508  -1.360  -4.495
H11   0.065   0.309   -4.382
H12   -1.669  -0.035  -4.445
H13   -0.808  0.407   2.595
H14   0.204   -0.995  2.559
H15   1.243   1.900   2.682
H16   2.269   0.478   2.650
H17   1.217   0.769   4.039